Electron affinities of radicals (computed, gas phase, 298.15 K, ±1.9 kJ/mol)

| radical | anion | electron affinity (kJ/mol) |
| --- | --- | --- |
| Cc1ncn(C[O])n1 | Cc1ncn(C[O-])n1 | 288.8 |